Calculated positions (Å) and forces (eV/Å, ±0.009), a distorted molecule. Atoms in the order of the SMILES, hydrogens last

CC#C[C@@H]1NC(=O)[C@H]1c1ccc(Cl)cc1:

Energy above the relaxed shape: 0.476 eV

25
positions, forces
C 1.068 -0.517 4.682 0.002 0.039 -0.014
C 1.003 -0.022 3.310 -0.002 -0.013 0.008
C 0.944 0.386 2.176 -0.004 -0.016 0.008
C 0.859 0.863 0.803 0.021 0.055 -0.024
N 0.723 2.312 0.634 0.632 -0.173 0.389
C -0.462 2.270 -0.042 5.563 -7.147 4.057
O -1.094 3.052 -0.501 -6.344 7.698 -4.568
C -0.531 0.737 0.093 0.107 -0.308 0.095
C -0.596 -0.077 -1.163 -0.009 -0.011 0.048
C -1.132 0.449 -2.337 0.031 -0.035 0.051
C -1.194 -0.322 -3.493 -0.006 0.000 -0.045
C -0.718 -1.624 -3.468 0.008 -0.021 0.021
Cl -0.792 -2.589 -4.905 0.000 0.010 0.006
C -0.183 -2.171 -2.308 -0.015 0.016 -0.038
C -0.127 -1.392 -1.161 -0.002 0.022 -0.010
H 0.586 0.182 5.363 0.002 -0.007 0.001
H 2.101 -0.645 4.996 0.015 -0.002 0.009
H 0.564 -1.476 4.765 -0.015 -0.024 0.009
H 1.665 0.446 0.199 0.001 -0.030 0.013
H 1.316 3.078 0.908 0.030 -0.028 0.020
H -1.304 0.447 0.805 -0.003 -0.021 -0.004
H -1.501 1.465 -2.346 -0.012 0.005 -0.026
H -1.605 0.083 -4.405 -0.003 -0.003 -0.001
H 0.181 -3.187 -2.310 0.004 -0.009 -0.002
H 0.286 -1.813 -0.253 -0.001 0.003 0.000